# Heats of reaction, calculated (gas phase, 298.15 K, ±3 kJ/mol)

| reaction | type | heat of reaction (kJ/mol) | Gibbs energy of reaction (kJ/mol) |
| --- | --- | --- | --- |
| C=CN1CCC(c2ccccc2)CC1 → C#CN1CCC(c2ccccc2)CC1 + [H][H] | reverse of the hydrogenation of the C#C bond to C=C | 195 | 156 |
| C#CN1CCC(c2ccccc2)CC1Cl + Cl → C#CN1CCC(c2ccccc2)CC1 + ClCl | reverse of the chlorination of a saturated carbon | 141 | 138 |
| C=CN1CCCCC1 → C#CN1CCCCC1 + [H][H] | reverse of the hydrogenation of the C#C bond to C=C | 194 | 155 |
| C#CN1CCC(Cl)CC1 + Cl → C#CN1CCCCC1 + ClCl | reverse of the chlorination of a saturated carbon | 131 | 129 |
| CC(C)C1CCNCC1 → C1CC(C2CC2)CCN1 + [H][H] | reverse of the opening of the three-membered ring with hydrogen | 150 | 117 |
| ClC1(C2CCNCC2)CC1 + Cl → C1CC(C2CC2)CCN1 + ClCl | reverse of the chlorination of a saturated carbon | 127 | 123 |
| ClC1CC1C1CCN(C2CC2)CC1 + Cl → C1CC1C1CCN(C2CC2)CC1 + ClCl | reverse of the chlorination of a saturated carbon | 119 | 117 |
| CC(C)N1CCC(C2CC2)CC1 → C1CC1C1CCN(C2CC2)CC1 + [H][H] | reverse of the opening of the three-membered ring with hydrogen | 146 | 113 |
| C=CC1(Cl)CCN(C(=O)O)CC1 + Cl → C=CC1CCN(C(=O)O)CC1 + ClCl | reverse of the chlorination of a saturated carbon | 133 | 128 |
| CC(Cl)C1CCN(C(=O)O)CC1 → C=CC1CCN(C(=O)O)CC1 + Cl | reverse of the addition of hydrogen chloride to the C=C bond | 72 | 26 |
| CC(=O)N1CCC(CCO)CC1 → C=CC1CCN(C(C)=O)CC1 + O | reverse of the addition of water to the C=C bond | 34 | -13 |
| CC(=O)N1CCC(C(Br)CBr)CC1 → C=CC1CCN(C(C)=O)CC1 + BrBr | reverse of the addition of bromine to the C=C bond | 124 | 73 |
| OCCC1CCN(C(F)(F)F)CC1 → C=CC1CCN(C(F)(F)F)CC1 + O | reverse of the addition of water to the C=C bond | 28 | -20 |
| C=C + CC1CCN(C(F)(F)F)CC1 → C=CC1CCN(C(F)(F)F)CC1 + C | reverse of the exchange of groups with methane | -19 | -16 |
| CN1CCC(CCBr)CC1 → C=CC1CCN(C)CC1 + Br | reverse of the addition of hydrogen bromide to the C=C bond | 72 | 26 |
| CN1CCC(CCCl)CC1 → C=CC1CCN(C)CC1 + Cl | reverse of the addition of hydrogen chloride to the C=C bond | 63 | 17 |
| C=C + CC1CCN(CO)CC1 → C=CC1CCN(CO)CC1 + C | reverse of the exchange of groups with methane | -20 | -17 |
| C=CC1CCN(CO)C(Cl)C1 + Cl → C=CC1CCN(CO)CC1 + ClCl | reverse of the chlorination of a saturated carbon | 158 | 154 |
| CCC1CCN(F)CC1 → C=CC1CCN(F)CC1 + [H][H] | reverse of the hydrogenation of the C=C bond | 126 | 89 |
| C=C + CC1CCN(F)CC1 → C=CC1CCN(F)CC1 + C | reverse of the exchange of groups with methane | -19 | -17 |
| NN1CCC(C(Br)CBr)CC1 → C=CC1CCN(N)CC1 + BrBr | reverse of the addition of bromine to the C=C bond | 106 | 56 |
| CC(O)C1CCN(N)CC1 → C=CC1CCN(N)CC1 + O | reverse of the addition of water to the C=C bond | 50 | 2 |
| CC(=O)NN1CCC(C(C)Cl)CC1 → C=CC1CCN(NC(C)=O)CC1 + Cl | reverse of the addition of hydrogen chloride to the C=C bond | 69 | 22 |
| C=CC1CCN(NC=O)CC1 + CC → C=CC1CCN(NC(C)=O)CC1 + C | reverse of the exchange of groups with methane | -42 | -42 |